## Calculated conformers (isolated molecules, atoms numbered as in the SMILES, hydrogens last, from a machine-learned potential, ±0.004 eV)

### CC(=O)NC[C@@H](CO)C(=O)O

conformer: shape | energy above the lowest (eV)
1: C1-C2-N4-C5 180°; C2-N4-C5-C6 70°; N4-C5-C6-C7 112°; C5-C6-C7-O8 -175°; C6-C7-O8-H21 -65°; hydrogen bond O8-H···O10 2.11 Å; hydrogen bond O11-H···O3 1.73 Å | 0.000
2: C1-C2-N4-C5 -178°; C2-N4-C5-C6 91°; N4-C5-C6-C7 -68°; C5-C6-C7-O8 -170°; C6-C7-O8-H21 -172°; hydrogen bond O11-H···O8 1.78 Å | 0.027
3: C1-C2-N4-C5 -176°; C2-N4-C5-C6 73°; N4-C5-C6-C7 50°; C5-C6-C7-O8 51°; C6-C7-O8-H21 66°; hydrogen bond O8-H···O10 2.19 Å | 0.035
4: C1-C2-N4-C5 -176°; C2-N4-C5-C6 68°; N4-C5-C6-C7 108°; C5-C6-C7-O8 -57°; C6-C7-O8-H21 180°; hydrogen bond O11-H···O3 1.76 Å | 0.047
5: C1-C2-N4-C5 174°; C2-N4-C5-C6 -70°; N4-C5-C6-C7 170°; C5-C6-C7-O8 57°; C6-C7-O8-H21 64°; hydrogen bond O8-H···O10 2.12 Å | 0.092

### CC(=O)NC[C@@H](CO)[C@H]1CO1

1: C1-C2-N4-C5 170°; C2-N4-C5-C6 -97°; N4-C5-C6-C7 -74°; C5-C6-C7-O8 58°; C6-C7-O8-H21 62°; hydrogen bond N4-H···O8 2.29 Å; hydrogen bond O8-H···O11 1.99 Å | 0.000
2: C1-C2-N4-C5 -176°; C2-N4-C5-C6 -75°; N4-C5-C6-C7 173°; C5-C6-C7-O8 57°; C6-C7-O8-H21 51°; hydrogen bond O8-H···O11 2.00 Å | 0.083
3: C1-C2-N4-C5 -177°; C2-N4-C5-C6 92°; N4-C5-C6-C7 177°; C5-C6-C7-O8 -167°; C6-C7-O8-H21 -44°; hydrogen bond O8-H···O11 2.05 Å | 0.096
4: C1-C2-N4-C5 -177°; C2-N4-C5-C6 76°; N4-C5-C6-C7 56°; C5-C6-C7-O8 52°; C6-C7-O8-H21 166° | 0.109
5: C1-C2-N4-C5 180°; C2-N4-C5-C6 92°; N4-C5-C6-C7 173°; C5-C6-C7-O8 -62°; C6-C7-O8-H21 -175° | 0.122